Calculated geometry and vibrations (isolated molecules, Å, at the energy minimum)

**O=C[C@@H](/C=C\c1ccc([N+](=O)[O-])cc1)CCl, C11H10ClNO3**

Frequencies (harmonic, cm-1): 27, 36, 47, 59, 80, 93, 114, 138, 197, 225, 273, 293, 313, 335, 383, 420, 465, 517, 548, 582, 633, 637, 675, 716, 753, 779, 788, 830, 854, 861, 874, 892, 899, 990, 1000, 1010, 1023, 1035, 1064, 1121, 1130, 1134, 1183, 1200, 1219, 1260, 1282, 1302, 1328, 1342, 1354, 1385, 1412, 1427, 1443, 1493, 1534, 1583, 1646, 1649, 1694, 1774, 2945, 3068, 3105, 3142, 3164, 3169, 3190, 3198, 3234, 3236
Zero-point energy: 121.2 kcal/mol
Entropy at 298.15 K (vibrations below 60 cm^-1 counted as 60): 524.4 J/(mol K)
Rotational constants (GHz): 0.850, 0.212, 0.194

26
O=C[C@@H](/C=C\c1ccc([N+](=O)[O-])cc1)CCl
H -0.398 -2.982 1.376
O -1.662 4.800 -1.371
C -0.187 -2.044 0.874
C -1.993 1.018 0.150
C -0.955 -0.989 1.170
C -0.700 2.936 -0.418
C -0.842 0.373 0.614
O 0.879 -4.039 -1.602
O 0.473 4.829 -1.008
H -2.807 2.805 -0.748
C 0.457 2.340 0.057
C -1.931 2.299 -0.376
H -1.762 -1.139 1.878
H -2.944 0.505 0.194
C 0.904 -2.109 -0.158
H 2.934 -2.807 -0.401
H -0.486 -2.576 -1.825
C 2.198 -2.685 0.387
H 1.078 -1.117 -0.578
H 1.389 2.881 0.024
H 1.265 0.584 0.977
N -0.624 4.292 -0.974
C 0.394 -2.979 -1.294
Cl 2.909 -1.603 1.615
C 0.379 1.055 0.576
H 2.031 -3.647 0.862

**O=C[C@@H](/C=C\c1ccccc1)[C@@H]1CO1, C12H12O2**

Frequencies (harmonic, cm-1): 41, 53, 63, 71, 106, 130, 173, 238, 258, 302, 373, 413, 422, 477, 494, 585, 625, 647, 682, 715, 751, 778, 803, 862, 871, 875, 895, 950, 974, 999, 1005, 1014, 1019, 1027, 1051, 1064, 1096, 1105, 1141, 1167, 1174, 1183, 1204, 1215, 1250, 1283, 1302, 1328, 1329, 1364, 1413, 1433, 1447, 1481, 1531, 1533, 1623, 1650, 1690, 1774, 2938, 3031, 3121, 3138, 3157, 3159, 3173, 3183, 3193, 3201, 3208, 3217
Zero-point energy: 131.9 kcal/mol
Entropy at 298.15 K (vibrations below 60 cm^-1 counted as 60): 474.3 J/(mol K)
Rotational constants (GHz): 1.286, 0.398, 0.357

26
O=C[C@@H](/C=C\c1ccccc1)[C@@H]1CO1
C 0.542 -1.902 -2.741
H -1.374 3.214 -0.737
C -0.787 2.787 0.064
C 1.363 -0.256 0.717
C -0.124 1.581 -0.138
C -0.493 -1.619 -0.355
H 0.410 -2.398 -3.693
H 2.371 -0.281 1.118
H -1.559 -2.133 -2.200
O -1.382 -3.860 -0.267
C 0.761 1.707 2.098
H -1.204 4.386 1.436
H -0.173 1.087 -1.099
H -1.062 -2.816 1.421
H 1.371 1.289 2.888
H -1.133 -0.794 -0.025
H 1.539 -1.922 -2.321
C 0.899 -1.382 0.161
C -1.028 -2.866 0.319
H 0.183 3.421 3.246
C 0.645 1.019 0.885
C -0.688 3.449 1.283
H 1.567 -2.236 0.119
C 0.092 2.907 2.300
C -0.609 -1.743 -1.857
O -0.125 -0.639 -2.623

**O=C[C@@H](/C=C\c1ccccc1)CC(=O)O, C12H12O3**

Frequencies (harmonic, cm-1): 21, 31, 32, 56, 87, 111, 131, 166, 207, 274, 308, 349, 400, 412, 457, 488, 514, 558, 621, 628, 638, 664, 709, 723, 745, 787, 824, 860, 886, 898, 937, 942, 990, 1002, 1008, 1018, 1029, 1049, 1077, 1102, 1137, 1168, 1174, 1200, 1214, 1226, 1242, 1274, 1316, 1328, 1356, 1367, 1408, 1432, 1439, 1459, 1481, 1532, 1624, 1651, 1690, 1778, 1817, 2950, 3062, 3088, 3120, 3138, 3159, 3176, 3183, 3192, 3200, 3210, 3773
Zero-point energy: 134.8 kcal/mol
Entropy at 298.15 K (vibrations below 60 cm^-1 counted as 60): 501.9 J/(mol K)
Rotational constants (GHz): 1.091, 0.317, 0.276

27
O=C[C@@H](/C=C\c1ccccc1)CC(=O)O
H -0.145 0.654 0.723
C 2.509 -0.101 -1.550
C 3.474 -1.068 -1.293
C 1.773 -2.503 -0.373
H -2.292 4.603 0.319
H 4.507 -0.889 -1.556
C -0.599 -1.813 -0.225
C 1.181 -0.330 -1.209
H 2.787 0.831 -2.021
C -1.499 0.463 2.322
C -2.050 1.439 0.091
H 1.485 -3.443 0.080
O -2.608 3.732 0.051
H -2.468 -1.360 0.563
H -0.939 -2.821 -0.437
C -1.684 2.848 0.470
C 0.797 -1.528 -0.600
C 3.101 -2.273 -0.706
H 3.843 -3.034 -0.512
O -0.681 3.176 1.047
C -1.470 -0.984 0.364
O -2.429 1.059 2.807
H -1.907 1.340 -0.987
H -0.811 -0.125 2.952
H -3.110 1.291 0.288
H 0.435 0.417 -1.441
C -1.204 0.420 0.835

**O=C[C@@H](/C=C\c1ccccc1)CCO, C12H14O2**

Frequencies (harmonic, cm-1): 28, 46, 59, 77, 108, 136, 146, 178, 251, 258, 282, 318, 354, 412, 447, 487, 505, 555, 625, 651, 705, 715, 749, 770, 793, 843, 867, 879, 932, 947, 976, 997, 1003, 1016, 1016, 1050, 1053, 1082, 1103, 1107, 1136, 1172, 1174, 1206, 1217, 1250, 1268, 1296, 1326, 1333, 1366, 1383, 1393, 1416, 1424, 1435, 1479, 1483, 1517, 1534, 1624, 1650, 1691, 1774, 2934, 3032, 3042, 3069, 3084, 3102, 3130, 3153, 3173, 3182, 3192, 3198, 3208, 3842
Zero-point energy: 146.4 kcal/mol
Entropy at 298.15 K (vibrations below 60 cm^-1 counted as 60): 491.1 J/(mol K)
Rotational constants (GHz): 1.036, 0.416, 0.349

28
O=C[C@@H](/C=C\c1ccccc1)CCO
H 2.585 1.004 -2.075
C 0.666 0.213 -1.521
H -1.376 -2.401 -0.421
C -0.032 -1.104 -1.313
H 2.306 -0.631 -2.621
H -4.243 0.248 2.360
C -2.291 0.940 2.930
C -0.930 0.881 2.652
C -1.351 -0.595 0.784
H 0.164 -1.846 -2.081
C -0.907 -1.426 -0.352
H 2.458 -1.436 -0.239
H -1.100 1.094 -2.527
H 0.605 0.072 1.398
H 0.498 0.853 -0.652
O 2.808 0.375 0.557
C 2.158 0.044 -1.776
H -3.410 -1.118 0.483
H -2.653 1.536 3.756
H 3.298 1.174 0.354
C -0.025 0.896 -2.684
H 3.943 -0.686 -0.819
C -0.459 0.120 1.588
C -2.715 -0.551 1.089
H -0.228 1.424 3.269
C -3.184 0.217 2.146
O 0.515 1.199 -3.720
C 2.898 -0.495 -0.567

**O=C[C@@H](/C=C\c1ccccc1)CCl, C11H11ClO**

Frequencies (harmonic, cm-1): 33, 45, 64, 83, 108, 146, 162, 248, 265, 322, 336, 412, 458, 489, 549, 626, 628, 672, 714, 747, 777, 794, 831, 867, 873, 892, 945, 996, 998, 1011, 1017, 1027, 1050, 1064, 1101, 1131, 1173, 1183, 1201, 1220, 1260, 1280, 1301, 1323, 1355, 1359, 1412, 1434, 1480, 1492, 1532, 1623, 1650, 1693, 1772, 2946, 3069, 3104, 3139, 3160, 3168, 3174, 3183, 3191, 3199, 3209
Zero-point energy: 119.7 kcal/mol
Entropy at 298.15 K (vibrations below 60 cm^-1 counted as 60): 469.7 J/(mol K)
Rotational constants (GHz): 1.053, 0.409, 0.342

24
O=C[C@@H](/C=C\c1ccccc1)CCl
H -2.282 -1.378 2.688
C 2.810 -0.990 -1.838
O -3.944 -0.675 0.722
H 2.404 0.102 -3.643
C 1.224 0.815 -2.004
C -1.877 -0.390 2.501
C -2.867 -0.452 0.227
C -1.603 -0.180 1.024
C 1.556 -0.298 0.103
C 0.893 0.672 -0.653
Cl -0.376 -0.244 3.456
H -2.738 -0.412 -0.868
H 3.015 -1.866 0.110
H 0.729 1.576 -2.593
C -0.114 1.572 -0.056
H -2.573 0.352 2.881
H 1.341 -0.388 1.159
H 3.548 -1.633 -2.296
C -1.162 1.219 0.697
C 2.506 -1.124 -0.488
H -1.814 2.003 1.067
H -0.855 -0.894 0.673
C 2.168 -0.015 -2.595
H 0.011 2.627 -0.272

**O=C[C@@H](/C=C/c1ccccc1)c1ccc(Cl)cc1, C16H13ClO**

Frequencies (harmonic, cm-1): 22, 28, 38, 54, 65, 83, 119, 155, 184, 218, 255, 283, 308, 346, 407, 411, 416, 422, 476, 504, 546, 622, 628, 634, 671, 702, 718, 737, 765, 792, 842, 846, 849, 854, 859, 931, 951, 967, 986, 988, 994, 1006, 1017, 1021, 1037, 1049, 1084, 1101, 1120, 1123, 1173, 1199, 1201, 1207, 1229, 1262, 1297, 1305, 1319, 1335, 1344, 1352, 1364, 1415, 1439, 1483, 1531, 1533, 1620, 1626, 1646, 1651, 1705, 1776, 2932, 2987, 3149, 3172, 3173, 3178, 3180, 3181, 3190, 3198, 3208, 3212, 3213
Zero-point energy: 151.8 kcal/mol
Entropy at 298.15 K (vibrations below 60 cm^-1 counted as 60): 542.6 J/(mol K)
Rotational constants (GHz): 0.562, 0.182, 0.148

31
O=C[C@@H](/C=C/c1ccccc1)c1ccc(Cl)cc1
C 1.095 0.883 1.653
C 1.818 2.038 1.345
H -2.935 0.708 -1.921
H -2.216 1.008 -4.274
H 0.813 -1.960 -3.726
O -1.711 -3.111 1.077
H 2.395 0.306 4.738
C 2.930 1.961 3.479
C -0.665 -0.461 -4.126
H -1.056 -0.779 1.980
C -0.413 -1.544 -2.006
C 0.131 0.362 0.675
H 0.107 -2.250 -1.370
H 0.804 -0.655 3.129
C 2.228 0.800 3.791
H -2.936 -2.870 -0.498
H 0.272 0.695 -0.348
C 1.322 0.263 2.887
C -1.878 -0.975 -0.043
H 3.637 2.375 4.183
C -1.719 0.295 -3.634
C -1.470 -0.795 -1.485
Cl -0.160 -0.250 -5.768
C 2.724 2.578 2.250
H 1.659 2.520 0.388
C -2.199 -2.440 0.203
H -2.836 -0.456 0.098
C -0.006 -1.384 -3.323
C -2.117 0.118 -2.312
C -0.888 -0.454 0.961
H 3.269 3.476 1.995